Calculated isomers (isolated molecules, 298.15 K, from a machine-learned potential, ±1.2 kJ/mol)

C13H24O2S2

isomer: enthalpy above the lowest of these (kJ/mol)
- CC[C@]1(S)SCCCC[C@H](CCO)[C@H]1C(C)=O: 0
- CC[C@]1(S)SCCCC[C@@H](CCO)[C@@H]1C(C)=O: 6
- CC[C@]1(S)SCCCC[C@H](CCO)[C@@H]1C(C)=O: 8
- CC[C@]1(S)SCCCC[C@@H](CCO)[C@H]1C(C)=O: 14

C13H24N2O

- CCN(C(C)=O)[C@]12CCCC[C@H]1CCNC2: 0
- CCN(C(C)=O)[C@]12CCCC[C@@H]1CCNC2: 14

C17H16O

- CC(=O)c1cccc(/C=C/c2ccc(C)cc2)c1: 0
- CC(=O)c1cccc(/C=C\c2ccc(C)cc2)c1: 8

C9H10F3N3O2S2

- CSC(F)(F)[C@H](C(=O)c1nnns1)[C@@H]1C[C@H]1OCF: 0
- CSC(F)(F)[C@H](C(=O)c1nnns1)[C@@H]1C[C@@H]1OCF: 1
- CSC(F)(F)[C@H](C(=O)c1nnns1)[C@H]1C[C@@H]1OCF: 6
- CSC(F)(F)[C@H](C(=O)c1nnns1)[C@H]1C[C@H]1OCF: 10

C14H17F3

- FC(F)(F)[C@@H]1CC[C@@H](Cc2ccccc2)CC1: 0
- FC(F)(F)[C@@H]1CC[C@H](Cc2ccccc2)CC1: 6

C18H32FN5

- CN(CC(C)(C)C)[C@H]1[C@H](NN)NC[C@@H]1[C@H](CN)c1cccc(F)c1: 0
- CN(CC(C)(C)C)[C@H]1[C@H](NN)NC[C@@H]1[C@@H](CN)c1cccc(F)c1: 6
- CN(CC(C)(C)C)[C@H]1[C@H](NN)NC[C@H]1[C@@H](CN)c1cccc(F)c1: 18
- CN(CC(C)(C)C)[C@H]1[C@H](NN)NC[C@H]1[C@H](CN)c1cccc(F)c1: 19

C13H15Cl2N3O2S

- CC/C(=N/C1CCC1)O/N=C(\C)c1nc(C(=O)Cl)c(Cl)s1: 0
- CC/C(=N/C1CCC1)O/N=C(/C)c1nc(C(=O)Cl)c(Cl)s1: 5
- CC/C(=N\C1CCC1)O/N=C(\C)c1nc(C(=O)Cl)c(Cl)s1: 12
- CC/C(=N\C1CCC1)O/N=C(/C)c1nc(C(=O)Cl)c(Cl)s1: 17

C10H18O3Si

- C=C(CO/C=C\OC(C)=O)[Si](C)(C)C: 0
- C=C(CO/C=C/OC(C)=O)[Si](C)(C)C: 4